Conformers of COC(=O)[C@H](CC(F)(F)F)C(=O)O (computed, gas phase, atoms numbered as in the SMILES, hydrogens last, ±0.4 kJ/mol)

conformer	shape	relative energy (kJ/mol)
1	C1-O2-C3-O4 1°; O2-C3-C5-C6 -130°; C3-C5-C6-C7 76°; C5-C6-C7-F8 62°; C3-C5-C11-O12 132°	0.00
2	C1-O2-C3-O4 1°; O2-C3-C5-C6 167°; C3-C5-C6-C7 162°; C5-C6-C7-F8 178°; C3-C5-C11-O12 73°	0.83
3	C1-O2-C3-O4 1°; O2-C3-C5-C6 170°; C3-C5-C6-C7 170°; C5-C6-C7-F8 62°; C3-C5-C11-O12 -114°	3.79
4	C1-O2-C3-O4 3°; O2-C3-C5-C6 -148°; C3-C5-C6-C7 80°; C5-C6-C7-F8 64°; C3-C5-C11-O12 -5°	4.18
5	C1-O2-C3-O4 -3°; O2-C3-C5-C6 -56°; C3-C5-C6-C7 -60°; C5-C6-C7-F8 -178°; C3-C5-C11-O12 -178°; hydrogen bond O13-H···O4 1.73 Å	4.82